Calculated enthalpies of isomers (isolated molecules, 298.15 K)

**C9H15NO6S (±1.1 kJ/mol)**

isomer: relative enthalpy (kJ/mol)
COC(=O)[C@@H]1C[C@@H]2[C@H](C1)OCO[C@@H]2S(N)(=O)=O: 0.0
COC(=O)[C@@H]1C[C@@H]2[C@H](S(N)(=O)=O)OCO[C@@H]2C1: 0.4
COC(=O)[C@@H]1C[C@H]2[C@H](C1)OCO[C@@H]2S(N)(=O)=O: 10.3
COC(=O)[C@@H]1C[C@@H]2[C@@H](C1)OCO[C@@H]2S(N)(=O)=O: 14.6

**C10H22N2Si (±1 kJ/mol)**

C[Si](C)(C)N1[C@@H](CN)[C@@H]2CCC[C@@H]21: 0.0
C[Si](C)(C)N1[C@@H]2CCC[C@@H]2[C@@H]1CN: 3.1
C[Si](C)(C)N1[C@@H]2CCC[C@H]2[C@@H]1CN: 109.6
C[Si](C)(C)N1[C@@H](CN)[C@H]2CCC[C@@H]21: 118.1

**C12H13NO4 (±1.1 kJ/mol)**

C=C[C@@H](OC/C=C\Oc1ccccc1)[N+](=O)[O-]: 0.0
C=C[C@@H](OC/C=C/Oc1ccccc1)[N+](=O)[O-]: 5.6

**C13H10ClN5O3 (±1.3 kJ/mol)**

O=C(Nc1ccnc(/C=N\O)n1)c1cnc(Cl)c2c1OCC2: 0.0
O=C(Nc1ccnc(/C=N/O)n1)c1cnc(Cl)c2c1OCC2: 4.7

**C15H23N3O3S (±1.3 kJ/mol)**

NS(=O)(=O)[C@@H]1CCNC[C@H]2CCOC[C@]21Cc1cccnc1: 0.0
NS(=O)(=O)[C@@H]1CCNC[C@H]2CCOC[C@@]21Cc1cccnc1: 4.0
NS(=O)(=O)[C@@H]1CCNC[C@@H]2CCOC[C@@]21Cc1cccnc1: 14.1
NS(=O)(=O)[C@@H]1CCNC[C@@H]2CCOC[C@]21Cc1cccnc1: 18.7

**C4H4FNO (±1.4 kJ/mol)**

N#CC[C@@H]1O[C@@H]1F: 0.0
FCc1ccno1: 26.7
C=C[C@@H](F)OC#N: 27.8
N#CCO/C=C\F: 41.0
O=C/C=C/C=N/F: 137.3

**C7H8N6O3S2 (±3 kJ/mol)**

CC(=O)Nc1ncsc1NS(=O)(=O)c1ncn[nH]1: 0.0
Cn1nnc(NS(=O)(=O)c2ccsn2)c1/C=N/O: 279.8

**C12H23BN2O7S (±1.4 kJ/mol)**

C[C@@H](N)O[C@@]1(S[C@@H]2C[C@@H](N(C)CC=O)CO2)OC[C@@H](B(O)O)O1: 0.0
C[C@@H](N)O[C@@]1(S[C@H]2C[C@@H](N(C)CC=O)CO2)OC[C@H](B(O)O)O1: 6.8
C[C@@H](N)O[C@@]1(S[C@@H]2C[C@H](N(C)CC=O)CO2)OC[C@@H](B(O)O)O1: 10.3
C[C@@H](N)O[C@@]1(S[C@@H]2C[C@@H](N(C)CC=O)CO2)OC[C@H](B(O)O)O1: 20.9